Computed enthalpies of isomers (isolated molecules, 298.15 K)

C4H4F3NO2 (±0.2 kcal/mol):

isomer: enthalpy above the lowest of these (kcal/mol)
O=C(CC(F)(F)F)/N=C\O: 0.0
O=C(CC(F)(F)F)/N=C/O: 3.2

C8H16ClNO (±0.5 kcal/mol):

CC(C)(C)CC[C@@H](Cl)C(N)=O: 0.0
CN(CCl)C(=O)CC(C)(C)C: 11.3
CN(CC(C)(C)C)C(=O)CCl: 15.1
CC[C@@H]1[C@@H](CCO)CN[C@H]1Cl: 22.4
CCO[C@@H]1CCNC[C@]1(C)Cl: 26.6

C12H13NO2 (±0.2 kcal/mol):

COc1ccc(/C=C/OCCC#N)cc1: 0.0
COc1ccc(/C=C\OCCC#N)cc1: 0.4